Computed conformers (isolated molecules, atoms numbered as in the SMILES, hydrogens last, ±0.4 kJ/mol)

CC(=O)OCOC(=N)C[S@](C)=O:

conformer: shape | relative energy (kJ/mol)
1: C1-C2-O4-C5 -179°; C2-O4-C5-O6 81°; O4-C5-O6-C7 -177°; C5-O6-C7-N8 -5°; O6-C7-C9-S10 135°; hydrogen bond N8-H···O12 2.22 Å | 0.00
2: C1-C2-O4-C5 178°; C2-O4-C5-O6 -85°; O4-C5-O6-C7 -82°; C5-O6-C7-N8 -7°; O6-C7-C9-S10 -59° | 1.40
3: C1-C2-O4-C5 -177°; C2-O4-C5-O6 176°; O4-C5-O6-C7 -78°; C5-O6-C7-N8 -5°; O6-C7-C9-S10 -58° | 2.89
4: C1-C2-O4-C5 178°; C2-O4-C5-O6 -82°; O4-C5-O6-C7 -74°; C5-O6-C7-N8 20°; O6-C7-C9-S10 91° | 3.08
5: C1-C2-O4-C5 178°; C2-O4-C5-O6 -81°; O4-C5-O6-C7 106°; C5-O6-C7-N8 -161°; O6-C7-C9-S10 65° | 3.84

CC(C)(C)CC(=N)OCC(N)=O:

1: C1-C2-C5-C6 57°; C2-C5-C6-N7 87°; C5-C6-O8-C9 -175°; C6-O8-C9-C10 -90°; O8-C9-C10-N11 57°; hydrogen bond N11-H···N7 2.08 Å | 0.00
2: C1-C2-C5-C6 61°; C2-C5-C6-N7 94°; C5-C6-O8-C9 177°; C6-O8-C9-C10 -171°; O8-C9-C10-N11 8° | 0.76
3: C1-C2-C5-C6 56°; C2-C5-C6-N7 88°; C5-C6-O8-C9 171°; C6-O8-C9-C10 91°; O8-C9-C10-N11 -62°; hydrogen bond N11-H···N7 2.08 Å | 1.48
4: C1-C2-C5-C6 70°; C2-C5-C6-N7 99°; C5-C6-O8-C9 -173°; C6-O8-C9-C10 -82°; O8-C9-C10-N11 -14° | 7.02

CC(C)(C)CC(=N)OCCl:

1: C1-C2-C5-C6 -62°; C2-C5-C6-N7 88°; C5-C6-O8-C9 174°; C6-O8-C9-Cl10 -83° | 0.00
2: C1-C2-C5-C6 58°; C2-C5-C6-N7 89°; C5-C6-O8-C9 177°; C6-O8-C9-Cl10 -178° | 6.72
3: C1-C2-C5-C6 -68°; C2-C5-C6-N7 87°; C5-C6-O8-C9 171°; C6-O8-C9-Cl10 78° | 12.87